# Effects of one substituent, computed (gas phase, 298.15 K, ±0.5 kcal/mol)

## Bond dissociation enthalpy

substituent: molecule | product | bond dissociation enthalpy (kcal/mol)
tert-butyl: CC(C)(C)c1ccnc(Cc2ccccc2)n1 | CC(C)(C)c1c[c]nc(Cc2ccccc2)n1 + [H] | 106.3
H: c1ccc(Cc2ncccn2)cc1 | [c]1ccnc(Cc2ccccc2)n1 + [H] | 106.3
isopropyl: CC(C)c1ccnc(Cc2ccccc2)n1 | CC(C)c1c[c]nc(Cc2ccccc2)n1 + [H] | 106.3
ethyl: CCc1ccnc(Cc2ccccc2)n1 | CCc1c[c]nc(Cc2ccccc2)n1 + [H] | 106.4
aminomethyl: NCc1ccnc(Cc2ccccc2)n1 | NCc1c[c]nc(Cc2ccccc2)n1 + [H] | 106.4
vinyl: C=Cc1ccnc(Cc2ccccc2)n1 | C=Cc1c[c]nc(Cc2ccccc2)n1 + [H] | 106.5
cyclopropyl: c1ccc(Cc2nccc(C3CC3)n2)cc1 | [c]1cc(C2CC2)nc(Cc2ccccc2)n1 + [H] | 106.6
ethynyl: C#Cc1ccnc(Cc2ccccc2)n1 | C#Cc1c[c]nc(Cc2ccccc2)n1 + [H] | 106.8
dimethylamino: CN(C)c1ccnc(Cc2ccccc2)n1 | CN(C)c1c[c]nc(Cc2ccccc2)n1 + [H] | 106.9
acetyl: CC(=O)c1ccnc(Cc2ccccc2)n1 | CC(=O)c1c[c]nc(Cc2ccccc2)n1 + [H] | 107.0
methoxycarbonyl: COC(=O)c1ccnc(Cc2ccccc2)n1 | COC(=O)c1c[c]nc(Cc2ccccc2)n1 + [H] | 107.0
mercapto: Sc1ccnc(Cc2ccccc2)n1 | Sc1c[c]nc(Cc2ccccc2)n1 + [H] | 107.0
formyl: O=Cc1ccnc(Cc2ccccc2)n1 | O=Cc1c[c]nc(Cc2ccccc2)n1 + [H] | 107.0
bromo: Brc1ccnc(Cc2ccccc2)n1 | Brc1c[c]nc(Cc2ccccc2)n1 + [H] | 107.1
amino: Nc1ccnc(Cc2ccccc2)n1 | Nc1c[c]nc(Cc2ccccc2)n1 + [H] | 107.1
trifluoromethyl: FC(F)(F)c1ccnc(Cc2ccccc2)n1 | FC(F)(F)c1c[c]nc(Cc2ccccc2)n1 + [H] | 107.1
methylsulfonyl: CS(=O)(=O)c1ccnc(Cc2ccccc2)n1 | CS(=O)(=O)c1c[c]nc(Cc2ccccc2)n1 + [H] | 107.1
methylthio: CSc1ccnc(Cc2ccccc2)n1 | CSc1c[c]nc(Cc2ccccc2)n1 + [H] | 107.1
acetoxy: CC(=O)Oc1ccnc(Cc2ccccc2)n1 | CC(=O)Oc1c[c]nc(Cc2ccccc2)n1 + [H] | 107.2
carbamoyl: NC(=O)c1ccnc(Cc2ccccc2)n1 | NC(=O)c1c[c]nc(Cc2ccccc2)n1 + [H] | 107.2
cyano: N#Cc1ccnc(Cc2ccccc2)n1 | N#Cc1c[c]nc(Cc2ccccc2)n1 + [H] | 107.2
hydroxymethyl: OCc1ccnc(Cc2ccccc2)n1 | OCc1c[c]nc(Cc2ccccc2)n1 + [H] | 107.3
chloro: Clc1ccnc(Cc2ccccc2)n1 | Clc1c[c]nc(Cc2ccccc2)n1 + [H] | 107.3
acetamido: CC(=O)Nc1ccnc(Cc2ccccc2)n1 | CC(=O)Nc1c[c]nc(Cc2ccccc2)n1 + [H] | 107.5
carboxy: O=C(O)c1ccnc(Cc2ccccc2)n1 | O=C(O)c1c[c]nc(Cc2ccccc2)n1 + [H] | 107.6
hydroxy: Oc1ccnc(Cc2ccccc2)n1 | Oc1c[c]nc(Cc2ccccc2)n1 + [H] | 107.7
methoxy: COc1ccnc(Cc2ccccc2)n1 | COc1c[c]nc(Cc2ccccc2)n1 + [H] | 107.8
fluoro: Fc1ccnc(Cc2ccccc2)n1 | Fc1c[c]nc(Cc2ccccc2)n1 + [H] | 107.9
nitro: O=[N+]([O-])c1ccnc(Cc2ccccc2)n1 | O=[N+]([O-])c1c[c]nc(Cc2ccccc2)n1 + [H] | 107.9

methoxycarbonyl: COC(=O)C(c1ccccc1)c1cccs1 | COC(=O)[C](c1ccccc1)c1cccs1 + [H] | 76.5
allyl: C=CCC(c1ccccc1)c1cccs1 | C=CC[C](c1ccccc1)c1cccs1 + [H] | 79.0
nitro: O=[N+]([O-])C(c1ccccc1)c1cccs1 | O=[N+]([O-])[C](c1ccccc1)c1cccs1 + [H] | 79.0
chloromethyl: ClCC(c1ccccc1)c1cccs1 | ClC[C](c1ccccc1)c1cccs1 + [H] | 79.2
H: 2-benzylthiophene (c1ccc(Cc2cccs2)cc1) | [CH](c1ccccc1)c1cccs1 + [H] | 80.3
cyclobutyl: c1ccc(C(c2cccs2)C2CCC2)cc1 | c1ccc([C](c2cccs2)C2CCC2)cc1 + [H] | 81.7

## Deprotonation enthalpy

substituent: molecule | product | deprotonation enthalpy (kcal/mol)
nitro: O=[N+]([O-])c1cc(Cl)[nH]n1 | O=[N+]([O-])c1cc(Cl)[n-]n1 | 322.7
carboxy: O=C(O)c1cc(Cl)[nH]n1 | O=C(O)c1cc(Cl)[n-]n1 | 323.9
methoxycarbonyl: COC(=O)c1cc(Cl)[nH]n1 | COC(=O)c1cc(Cl)[n-]n1 | 333.1
phenoxy: Clc1cc(Oc2ccccc2)n[nH]1 | Clc1cc(Oc2ccccc2)n[n-]1 | 335.3
propynyl: CC#Cc1cc(Cl)[nH]n1 | CC#Cc1cc(Cl)[n-]n1 | 338.4
4-aminophenyl: Nc1ccc(-c2cc(Cl)[nH]n2)cc1 | Nc1ccc(-c2cc(Cl)[n-]n2)cc1 | 339.9
benzyl: Clc1cc(Cc2ccccc2)n[nH]1 | Clc1cc(Cc2ccccc2)n[n-]1 | 340.5
H: Clc1ccn[nH]1 | Clc1ccn[n-]1 | 343.4
dimethylamino: CN(C)c1cc(Cl)[nH]n1 | CN(C)c1cc(Cl)[n-]n1 | 344.5
amino: Nc1cc(Cl)[nH]n1 | Nc1cc(Cl)[n-]n1 | 345.0